# Conformers (computed, gas phase, atoms numbered as in the SMILES, hydrogens last, ±0.004 eV)

## CC(=O)O/C=C/C=C/C=C/F

conformer  shape                                                                       energy above the lowest (eV)
1          C1-C2-O4-C5 -180°; C2-O4-C5-C6 180°; C5-C6-C7-C8 -180°; C7-C8-C9-C10 180°   0.000
2          C1-C2-O4-C5 179°; C2-O4-C5-C6 180°; C5-C6-C7-C8 -179°; C7-C8-C9-C10 36°     0.128
3          C1-C2-O4-C5 -179°; C2-O4-C5-C6 -179°; C5-C6-C7-C8 -31°; C7-C8-C9-C10 -180°  0.133
4          C1-C2-O4-C5 180°; C2-O4-C5-C6 1°; C5-C6-C7-C8 -180°; C7-C8-C9-C10 180°      0.141
5          C1-C2-O4-C5 179°; C2-O4-C5-C6 -180°; C5-C6-C7-C8 33°; C7-C8-C9-C10 38°      0.247

## CC(=O)O/C=C/C=C\C=C/F

conformer  shape                                                                     energy above the lowest (eV)
1          C1-C2-O4-C5 180°; C2-O4-C5-C6 180°; C5-C6-C7-C8 -180°; C7-C8-C9-C10 180°  0.000
2          C1-C2-O4-C5 180°; C2-O4-C5-C6 0°; C5-C6-C7-C8 180°; C7-C8-C9-C10 180°     0.128
3          C1-C2-O4-C5 177°; C2-O4-C5-C6 171°; C5-C6-C7-C8 38°; C7-C8-C9-C10 -173°   0.129
4          C1-C2-O4-C5 179°; C2-O4-C5-C6 178°; C5-C6-C7-C8 -180°; C7-C8-C9-C10 48°   0.140

## CC(=O)O/C=C/C=C\C=C\F

conformer  shape                                                                      energy above the lowest (eV)
1          C1-C2-O4-C5 180°; C2-O4-C5-C6 179°; C5-C6-C7-C8 180°; C7-C8-C9-C10 180°    0.000
2          C1-C2-O4-C5 179°; C2-O4-C5-C6 178°; C5-C6-C7-C8 -175°; C7-C8-C9-C10 44°    0.126
3          C1-C2-O4-C5 -180°; C2-O4-C5-C6 0°; C5-C6-C7-C8 -180°; C7-C8-C9-C10 180°    0.136
4          C1-C2-O4-C5 -179°; C2-O4-C5-C6 -177°; C5-C6-C7-C8 41°; C7-C8-C9-C10 -174°  0.139